Distorted molecules: computed positions (Å) and forces (eV/Å, ±0.009); atoms in the order of the SMILES, hydrogens last

N#Cc1ccc(COCOCF)cc1

Energy above the relaxed shape: 7.248 eV

24
positions, forces
N -3.083 4.567 -1.007 -28.454 33.977 -11.068
C -2.485 3.855 -0.783 27.149 -32.949 11.266
C -1.634 2.848 -0.307 0.440 -0.921 -1.233
C -1.883 1.984 0.684 0.366 0.123 1.166
C -0.983 1.062 1.144 -2.935 -2.757 2.768
C 0.083 0.774 0.449 4.958 2.471 -3.659
C 1.127 -0.146 0.833 1.014 -3.562 0.756
O 1.574 -0.955 -0.303 -0.703 -0.270 0.659
C 0.545 -1.852 -0.730 5.965 -4.005 3.731
O 0.232 -2.948 0.296 1.822 1.554 -2.001
C 1.372 -3.961 0.284 -2.541 5.692 6.996
F 1.253 -4.597 -0.749 0.143 -4.165 -5.603
C 0.503 1.653 -0.694 -7.903 -0.378 4.547
C -0.541 2.537 -1.051 5.608 2.094 -3.744
H -2.739 2.018 1.197 -3.307 0.513 1.838
H -1.283 0.300 1.981 0.468 1.813 -1.428
H 0.870 -0.879 1.635 -0.468 0.568 -0.480
H 2.025 0.287 1.227 0.405 0.763 -0.204
H 0.933 -2.257 -1.620 0.559 -1.020 -0.885
H -0.210 -1.330 -0.970 -6.340 3.311 -0.911
H 2.276 -3.347 0.388 0.104 -0.569 -0.240
H 1.070 -4.475 1.249 0.853 -0.024 -1.275
H 1.286 1.371 -1.209 3.805 -0.780 -2.712
H -0.239 3.250 -1.947 -1.012 -1.483 1.713

O=C(OO)[C@H]1CCC[C@@H]([N+](=O)[O-])C1

Energy above the relaxed shape: 5.433 eV

24
positions, forces
O -1.004 1.724 -2.296 -2.374 1.924 0.804
C -0.222 0.870 -2.164 4.438 -3.289 -0.505
O 0.539 0.383 -3.214 -2.043 2.504 -1.709
O 0.090 1.311 -4.426 -0.179 -0.686 1.150
C 0.459 0.157 -0.995 -8.479 -2.541 -1.383
C 1.170 0.993 -0.182 0.246 3.143 6.372
C 1.498 0.185 1.136 4.378 2.989 2.758
C 0.476 -0.219 2.192 -5.021 4.520 -10.744
C -0.424 -1.072 1.120 -1.137 -1.692 4.477
N -1.717 -1.543 2.103 3.799 -7.719 -5.368
O -2.433 -0.703 2.351 -4.330 3.884 2.702
O -1.965 -2.894 2.031 0.676 4.592 1.091
C -0.977 -0.468 -0.067 -1.378 2.900 -2.917
H -0.677 1.825 -3.984 1.463 -1.092 -0.492
H 0.835 -0.786 -1.293 1.067 -0.480 -0.528
H 0.584 1.970 0.223 1.019 -2.158 -1.376
H 2.072 1.330 -0.613 1.167 0.386 -0.310
H 2.158 0.944 1.722 -0.462 -1.142 -1.037
H 2.193 -0.624 0.923 -0.121 -0.259 -0.223
H -0.251 0.663 2.283 1.246 -1.025 0.816
H 0.517 -0.816 2.931 1.658 -3.718 5.438
H -0.080 -2.060 0.920 0.932 -0.566 -0.007
H -1.690 0.446 0.192 1.701 -1.622 -0.570
H -1.636 -1.162 -0.772 1.732 1.145 1.559